Bond lengths and angles (calculated, gas phase, atoms numbered as in the SMILES, hydrogens last)

C[S@@](=O)CC(=O)C[C@H](N)O

bond	length (Å)
C1-S2	1.793
S2=O3	1.491
S2-C4	1.822
C4-C5	1.514
C5=O6	1.213
C5-C7	1.512
C7-C8	1.531
C8-N9	1.430
C8-O10	1.425

angle	value (degrees)
C1-S2-O3	107.1
C1-S2-C4	97.9
O3-S2-C4	107.8
S2-C4-C5	113.0
C4-C5-O6	119.7
C4-C5-C7	117.3
O6-C5-C7	123.0
C5-C7-C8	112.0
C7-C8-N9	111.0
C7-C8-O10	110.2
N9-C8-O10	110.8

C[S@@](=O)CC(=O)C[C@H](O)C1CC1

bond	length (Å)
C1-S2	1.794
S2=O3	1.492
S2-C4	1.816
C4-C5	1.516
C5=O6	1.213
C5-C7	1.508
C7-C8	1.535
C8-O9	1.414
C8-C10	1.507
C10-C11	1.503
C11-C12	1.506
C12-C10	1.498

angle	value (degrees)
C1-S2-O3	106.5
C1-S2-C4	98.0
O3-S2-C4	108.0
S2-C4-C5	114.6
C4-C5-O6	119.2
C4-C5-C7	118.9
O6-C5-C7	121.9
C5-C7-C8	116.2
C7-C8-O9	112.7
C7-C8-C10	111.5
O9-C8-C10	108.9
C8-C10-C11	121.5
C8-C10-C12	120.6
C11-C10-C12	60.2